**Bond lengths and angles of O=C(c1cccc(C(F)(F)F)c1)n1cnnn1 (computed, gas phase, atoms numbered as in the SMILES, hydrogens last)**

| bond | length (Å) |
| --- | --- |
| O1=C2 | 1.203 |
| C2-C3 | 1.482 |
| C3:C4 | 1.396 |
| C4:C5 | 1.389 |
| C5:C6 | 1.388 |
| C6:C7 | 1.392 |
| C7-C8 | 1.502 |
| C8-F9 | 1.335 |
| C8-F10 | 1.336 |
| C8-F11 | 1.340 |
| C7:C12 | 1.385 |
| C2-N13 | 1.428 |
| N13:C14 | 1.354 |
| C14:N15 | 1.303 |
| N15:N16 | 1.373 |
| N16:N17 | 1.279 |
| C12:C3 | 1.396 |
| N17:N13 | 1.360 |

| angle | value (degrees) |
| --- | --- |
| O1-C2-C3 | 123.8 |
| O1-C2-N13 | 117.3 |
| C3-C2-N13 | 118.8 |
| C2-C3-C4 | 124.3 |
| C2-C3-C12 | 115.4 |
| C4-C3-C12 | 120.1 |
| C3-C4-C5 | 119.6 |
| C4-C5-C6 | 120.5 |
| C5-C6-C7 | 119.7 |
| C6-C7-C8 | 120.0 |
| C6-C7-C12 | 120.5 |
| C8-C7-C12 | 119.5 |
| C7-C8-F9 | 111.8 |
| C7-C8-F10 | 111.8 |